## Computed electron affinities of radicals (isolated molecules, 298.15 K, from a machine-learned potential, ±1.9 kJ/mol)

radical: anion | electron affinity (kJ/mol)
- [CH2]C(=O)Oc1ccc2ccc(F)cc2n1: [CH2-]C(=O)Oc1ccc2ccc(F)cc2n1 | 242.4
- CN(C)c1cccc2c1[N]C(c1ccccc1)=C2: CN(C)c1cccc2cc(-c3ccccc3)[n-]c12 | 242.8
- CC#CCC=CC([NH])=O: CC#CCC=CC([NH-])=O | 282.4
- CC[C]1CCOC1=O: CC[C-]1CCOC1=O | 154.8
- [CH2]C(=O)C1COCO1: [CH2-]C(=O)C1COCO1 | 208.0
- CC(=O)[C]1COCO1: CC(=O)[C-]1COCO1 | 139.6
- FC1=NN=N[N]1: Fc1nnn[n-]1 | 415.1